## Bonds broken and formed, calculated (gas phase, 298.15 K, bond dissociation enthalpies in kJ/mol, from a machine-learned potential, ±2 kJ/mol)

CC(=O)Oc1cccc(C#N)n1 + hydrogen peroxide (OO) → peracetic acid (CC(=O)OO) + N#Cc1cccc(O)n1: ΔH -54 kJ/mol
  broken: O-C in CC(=O)Oc1cccc(C#N)n1 413, O-O in hydrogen peroxide (OO) 210
  formed: O-O in peracetic acid (CC(=O)OO) 192, C-O in N#Cc1cccc(O)n1 485

COCCC(C)C(C)=O + bromine (BrBr) → COCBr + CC(=O)C(C)CBr: ΔH -29 kJ/mol
  broken: C-C in COCCC(C)C(C)=O 370, Br-Br in bromine (BrBr) 192
  formed: C-Br in COCBr 290, C-Br in CC(=O)C(C)CBr 301

COC1CCC(C(C)C)CC1 + hydrogen sulfide (S) → COC1CCC(S)CC1 + propane (CCC): ΔH 12 kJ/mol
  broken: C-C in COC1CCC(C(C)C)CC1 358, S-H in hydrogen sulfide (S) 380
  formed: C-S in COC1CCC(S)CC1 314, C-H in propane (CCC) 412